Conformers (calculated, gas phase, atoms numbered as in the SMILES, hydrogens last, ±0.004 eV)

C#C[C@@](N)(NC)OC(=O)[C@]1(B(O)O)C[C@@H]1O:

conformer: shape, relative energy (eV)
1: C2-C3-N4-H18 152°; C2-C3-N5-C6 -59°; C2-C3-O7-C8 -62°; C3-O7-C8-O9 -6°; O7-C8-C10-B11 -5°; hydrogen bond N5-H···O9 2.10 Å; hydrogen bond O16-H···O9 1.97 Å, 0.000
2: C2-C3-N4-H18 69°; C2-C3-N5-C6 -169°; C2-C3-O7-C8 64°; C3-O7-C8-O9 -5°; O7-C8-C10-B11 -59°; hydrogen bond N4-H···O9 2.20 Å, 0.247
3: C2-C3-N4-H18 53°; C2-C3-N5-C6 61°; C2-C3-O7-C8 179°; C3-O7-C8-O9 3°; O7-C8-C10-B11 -43°; hydrogen bond N4-H···O9 2.29 Å; hydrogen bond N5-H···O9 2.27 Å, 0.250
4: C2-C3-N4-H18 168°; C2-C3-N5-C6 -61°; C2-C3-O7-C8 177°; C3-O7-C8-O9 7°; O7-C8-C10-B11 -61°; hydrogen bond N5-H···O9 2.14 Å, 0.500

C#C[C@@](N)(NC)OC(=O)[C@]1(B(O)O)C[C@H]1O:

1: C2-C3-N4-H18 -50°; C2-C3-N5-C6 57°; C2-C3-O7-C8 64°; C3-O7-C8-O9 2°; O7-C8-C10-B11 -179°; hydrogen bond N4-H···O9 2.17 Å; hydrogen bond O12-H···O16 2.00 Å; hydrogen bond O13-H···O9 1.89 Å, 0.000
2: C2-C3-N4-H18 -47°; C2-C3-N5-C6 -178°; C2-C3-O7-C8 -65°; C3-O7-C8-O9 -2°; O7-C8-C10-B11 0°; hydrogen bond N5-H···O9 2.16 Å; hydrogen bond O12-H···O16 1.96 Å, 0.156
3: C2-C3-N4-H18 -57°; C2-C3-N5-C6 -180°; C2-C3-O7-C8 63°; C3-O7-C8-O9 6°; O7-C8-C10-B11 -171°; hydrogen bond N4-H···O9 2.18 Å; hydrogen bond O12-H···O16 1.91 Å; hydrogen bond O13-H···O9 1.88 Å, 0.166
4: C2-C3-N4-H18 67°; C2-C3-N5-C6 58°; C2-C3-O7-C8 64°; C3-O7-C8-O9 4°; O7-C8-C10-B11 0°; hydrogen bond N4-H···O9 2.17 Å, 0.316
5: C2-C3-N4-H18 -170°; C2-C3-N5-C6 -61°; C2-C3-O7-C8 169°; C3-O7-C8-O9 -6°; O7-C8-C10-B11 0°; hydrogen bond N4-H···O9 2.12 Å, 0.423